# Electron affinities of radicals (calculated, gas phase, 298.15 K, ±0.02 eV)

| radical | anion | electron affinity (eV) |
| --- | --- | --- |
| CC(C)(C)[CH]S(=O)(=O)O | CC(C)(C)[CH-]S(=O)(=O)O | 2.189 |
| C=C(C)[CH]S(=O)(=O)O | C=C(C)[CH-]S(=O)(=O)O | 2.231 |
| CC(=O)O[CH]S(=O)(=O)O | CC(=O)O[CH-]S(=O)(=O)O | 2.351 |
| C#CC[CH]S(=O)(=O)O | C#CC[CH-]S(=O)(=O)O | 2.404 |
| O=[N+]([O-])CS(=O)(=O)NC[S] | O=[N+]([O-])CS(=O)(=O)NC[S-] | 3.251 |
| [O]CNS(=O)(=O)C[N+](=O)[O-] | O=[N+]([O-])CS(=O)(=O)NC[O-] | 3.514 |
| O=[N+]([O-])CS(=O)(=O)[N]Cc1ccccc1 | O=[N+]([O-])CS(=O)(=O)[N-]Cc1ccccc1 | 3.833 |
| O=[N+]([O-])CS(=O)(=O)[N]CS | O=[N+]([O-])CS(=O)(=O)[N-]CS | 3.979 |
| O=[N+]([O-])CS(=O)(=O)[N]CO | O=[N+]([O-])CS(=O)(=O)[N-]CO | 4.072 |
| [C]#CCCS(=O)(=O)O | [C-]#CCCS(=O)(=O)O | 4.113 |
| O=[N+]([O-])CS(=O)(=O)[N]CCl | O=[N+]([O-])CS(=O)(=O)[N-]CCl | 4.397 |
| CC(C)(C)CS([O])(=O)=O | CC(C)(C)CS(=O)(=O)[O-] | 4.529 |
| C=C(C)CS([O])(=O)=O | C=C(C)CS(=O)(=O)[O-] | 4.574 |
| C#CCCS([O])(=O)=O | C#CCCS(=O)(=O)[O-] | 4.717 |
| CC(=O)OCS([O])(=O)=O | CC(=O)OCS(=O)(=O)[O-] | 4.801 |